# Conformers, computed (isolated molecules, atoms numbered as in the SMILES, hydrogens last, ±0.4 kJ/mol)

## O=C(O)CCO/C=C/c1ccc([N+](=O)[O-])cc1

| conformer | shape | ΔE (kJ/mol) |
| --- | --- | --- |
| 1 | O1-C2-O3-H18 0°; O1-C2-C4-C5 -25°; C2-C4-C5-O6 -71°; C4-C5-O6-C7 177°; C5-O6-C7-C8 0° | 0.0 |
| 2 | O1-C2-O3-H18 -1°; O1-C2-C4-C5 136°; C2-C4-C5-O6 -60°; C4-C5-O6-C7 177°; C5-O6-C7-C8 3° | 3.0 |
| 3 | O1-C2-O3-H18 0°; O1-C2-C4-C5 23°; C2-C4-C5-O6 75°; C4-C5-O6-C7 -91°; C5-O6-C7-C8 170° | 3.2 |
| 4 | O1-C2-O3-H18 0°; O1-C2-C4-C5 -7°; C2-C4-C5-O6 177°; C4-C5-O6-C7 -79°; C5-O6-C7-C8 -4° | 5.3 |
| 5 | O1-C2-O3-H18 0°; O1-C2-C4-C5 137°; C2-C4-C5-O6 -178°; C4-C5-O6-C7 179°; C5-O6-C7-C8 1° | 5.6 |

## O=C(O)[C@H]1NCCC[C@H]1[N+](=O)[O-]

| conformer | shape | ΔE (kJ/mol) |
| --- | --- | --- |
| 1 | O1-C2-O3-H13 179°; O1-C2-C4-N5 -159°; C8-C9-N10-O11 -66°; C2 on C4 equatorial; N10 on C9 axial; hydrogen bond O3-H···N5 2.00 Å; hydrogen bond N5-H···O12 2.21 Å | 0.0 |
| 2 | O1-C2-O3-H13 2°; O1-C2-C4-N5 -170°; C8-C9-N10-O11 120°; C2 on C4 equatorial; N10 on C9 axial | 7.3 |
| 3 | O1-C2-O3-H13 -1°; O1-C2-C4-N5 -124°; C8-C9-N10-O11 162°; C2 on C4 axial; N10 on C9 equatorial | 7.7 |
| 4 | O1-C2-O3-H13 2°; O1-C2-C4-N5 30°; C8-C9-N10-O11 -9°; C2 on C4 axial; N10 on C9 equatorial | 9.5 |
| 5 | O1-C2-O3-H13 173°; O1-C2-C4-N5 -147°; C8-C9-N10-O11 -11°; C2 on C4 axial; N10 on C9 equatorial; hydrogen bond O3-H···N5 2.01 Å | 11.8 |

## COC[C@H](F)C[C@@H]1CO1

| conformer | shape | ΔE (kJ/mol) |
| --- | --- | --- |
| 1 | C1-O2-C3-C4 179°; O2-C3-C4-F5 -174°; C3-C4-C6-C7 -178°; C4-C6-C7-C8 143° | 0.0 |
| 2 | C1-O2-C3-C4 -78°; O2-C3-C4-F5 78°; C3-C4-C6-C7 -175°; C4-C6-C7-C8 142° | 1.2 |
| 3 | C1-O2-C3-C4 178°; O2-C3-C4-F5 -179°; C3-C4-C6-C7 57°; C4-C6-C7-C8 -97° | 1.8 |
| 4 | C1-O2-C3-C4 175°; O2-C3-C4-F5 69°; C3-C4-C6-C7 -71°; C4-C6-C7-C8 144° | 2.1 |
| 5 | C1-O2-C3-C4 180°; O2-C3-C4-F5 -172°; C3-C4-C6-C7 -175°; C4-C6-C7-C8 -92° | 2.1 |